**Conformers (calculated, gas phase, atoms numbered as in the SMILES, hydrogens last, ±0.1 kcal/mol)**

O=C(O)CC(=O)OC(=O)C[N+](=O)[O-]:

conformer  shape                                                                                     energy above the lowest (kcal/mol)
1          O1-C2-O3-H14 1°; O1-C2-C4-C5 7°; C2-C4-C5-O6 131°; C4-C5-O7-C8 -24°; C5-O7-C8-O9 -26°     0.00
2          O1-C2-O3-H14 2°; O1-C2-C4-C5 14°; C2-C4-C5-O6 130°; C4-C5-O7-C8 -26°; C5-O7-C8-O9 -25°    0.00
3          O1-C2-O3-H14 0°; O1-C2-C4-C5 4°; C2-C4-C5-O6 -101°; C4-C5-O7-C8 -157°; C5-O7-C8-O9 -149°  0.92
4          O1-C2-O3-H14 -1°; O1-C2-C4-C5 156°; C2-C4-C5-O6 114°; C4-C5-O7-C8 162°; C5-O7-C8-O9 157°  2.37
5          O1-C2-O3-H14 0°; O1-C2-C4-C5 -7°; C2-C4-C5-O6 101°; C4-C5-O7-C8 -167°; C5-O7-C8-O9 -129°  2.52

COC(=O)CC(=O)c1cccc(C(C)=O)c1:

conformer  shape                                                                                         energy above the lowest (kcal/mol)
1          C1-O2-C3-O4 1°; O2-C3-C5-C6 54°; C3-C5-C6-O7 -122°; C5-C6-C8-C9 -172°; C11-C12-C13-C14 -178°  0.00
2          C1-O2-C3-O4 1°; O2-C3-C5-C6 49°; C3-C5-C6-O7 -120°; C5-C6-C8-C9 7°; C11-C12-C13-C14 180°      0.34
3          C1-O2-C3-O4 1°; O2-C3-C5-C6 142°; C3-C5-C6-O7 120°; C5-C6-C8-C9 176°; C11-C12-C13-C14 3°      0.66
4          C1-O2-C3-O4 4°; O2-C3-C5-C6 84°; C3-C5-C6-O7 -1°; C5-C6-C8-C9 180°; C11-C12-C13-C14 -1°       0.76
5          C1-O2-C3-O4 4°; O2-C3-C5-C6 84°; C3-C5-C6-O7 0°; C5-C6-C8-C9 -1°; C11-C12-C13-C14 180°        0.79

CC(C)(C)/C=C/[C@@H](O)C1CCC1:

conformer  shape                                                                      energy above the lowest (kcal/mol)
1          C1-C2-C5-C6 -120°; C5-C6-C7-O8 122°; C6-C7-O8-H25 -53°; C6-C7-C9-C10 174°  0.00
2          C1-C2-C5-C6 124°; C5-C6-C7-O8 120°; C6-C7-O8-H25 -52°; C6-C7-C9-C10 -66°   0.16
3          C1-C2-C5-C6 122°; C5-C6-C7-O8 120°; C6-C7-O8-H25 -52°; C6-C7-C9-C10 74°    0.48
4          C1-C2-C5-C6 121°; C5-C6-C7-O8 127°; C6-C7-O8-H25 171°; C6-C7-C9-C10 175°   0.80
5          C1-C2-C5-C6 124°; C5-C6-C7-O8 125°; C6-C7-O8-H25 -51°; C6-C7-C9-C10 57°    0.94